# Calculated proton affinities of C=CC(CO)C(=O)NCC(N)=O (isolated molecules, 298.15 K, machine-learned potential, ±0.02 eV)

ion formed: atom | proton affinity (eV)
- C=CC(CO)C(=[OH+])NCC(N)=O: O | 9.666